## Heats of reaction, calculated (isolated molecules, 298.15 K, ±1.8 to 5 kJ/mol)

reaction: type | heat of reaction (kJ/mol)
- C=CCC(O)C=CC(=O)C(C)C + methanol, CO = C=CCC(O)C=CC(O)(OC)C(C)C: addition of methanol to the carbonyl group | -24
- C=CCC(O)C=CC(=O)C(C)C = C=CC=CC=CC(=O)C(C)C + water, O: loss of water | 8
- C=CCC(O)C=CC(=O)C(C)C + hydrogen chloride, Cl = CC(Cl)CC(O)C=CC(=O)C(C)C: addition of hydrogen chloride to the C=C bond | -74
- C=CCC(O)C=CC(=O)C(C)C + methane, C = C=CCC(O)C=C + CC(=O)C(C)C: exchange of groups with methane | 27
- COC(=O)C1CC(=O)OC1=O + chlorine, ClCl = COC(=O)C1(Cl)CC(=O)OC1=O + hydrogen chloride, Cl: chlorination of a saturated carbon | -90
- COC(=O)C1CC(=O)OC1=O + chlorine, ClCl = COC(=O)C1C(=O)OC(=O)C1Cl + hydrogen chloride, Cl: chlorination of a saturated carbon | -93
- COC(=O)C1CC(=O)OC1=O + water, O = methanol, CO + O=C1CC(C(=O)O)C(=O)O1: hydrolysis of the C(=O)-O bond | 25
- COC(=O)C1CC(=O)OC1=O + methane, C = CC1CC(=O)OC1=O + methyl formate, COC=O: exchange of groups with methane | 24
- O=CCC(O)O + chlorine, ClCl = O=CCC(O)(O)Cl + hydrogen chloride, Cl: chlorination of a saturated carbon | -145
- O=CCC(O)O + water, O = OC(O)CC(O)O: hydration of the carbonyl group | -45
- O=CCC(O)O + hydrogen cyanide, C#N = N#CC(O)CC(O)O: addition of hydrogen cyanide to the carbonyl group | -61
- O=CCC(O)O + hydrogen, [H][H] = OCCC(O)O: hydrogenation of the C=O bond | -77
- CC(=O)C1(C=Nc2ccncn2)CCCC(F)O1 + water, O = CC(O)(O)C1(C=Nc2ccncn2)CCCC(F)O1: hydration of the carbonyl group | -20
- CC(=O)C1(C=Nc2ccncn2)CCCC(F)O1 + hydrogen, [H][H] = CC(=O)C1(CNc2ccncn2)CCCC(F)O1: hydrogenation of the C=N bond | -125
- CC(=O)C1(C=Nc2ccncn2)CCCC(F)O1 + nitric acid, O[N+](=O)[O-] = CC(=O)C1(C=Nc2ccnc([N+](=O)[O-])n2)CCCC(F)O1 + water, O: nitration of the aromatic ring with nitric acid | -106
- CC(=O)C1(C=Nc2ccncn2)CCCC(F)O1 + chlorine, ClCl = CC(=O)C1(C=Nc2ncncc2Cl)CCCC(F)O1 + hydrogen chloride, Cl: chlorination of the aromatic ring | -104
- CC(=O)NC=CCC#N + hydrogen chloride, Cl = CC(=O)NCC(Cl)CC#N: addition of hydrogen chloride to the C=C bond | -55
- CC(=O)NC=CCC#N + hydrogen chloride, Cl = CC(=O)NC(Cl)CCC#N: addition of hydrogen chloride to the C=C bond | -58
- CC(=O)NC=CCC#N + bromine, BrBr = CC(=O)NC(Br)C(Br)CC#N: addition of bromine to the C=C bond | -98
- CC(=O)NC=CCC#N + water, O = acetic acid, CC(=O)O + N#CCC=CN: hydrolysis of the C(=O)-N bond | 13
- CS(=O)(=O)Cc1cccs1 + chlorine, ClCl = CS(=O)(=O)C(Cl)c1cccs1 + hydrogen chloride, Cl: chlorination of a saturated carbon | -99
- CS(=O)(=O)Cc1cccs1 + chlorine, ClCl = CS(=O)(=O)Cc1sccc1Cl + hydrogen chloride, Cl: chlorination of the aromatic ring | -120
- CS(=O)(=O)Cc1cccs1 + methane, C = dimethyl sulfone, CS(C)(=O)=O + 2-methylthiophene, Cc1cccs1: exchange of groups with methane | 12
- CS(=O)(=O)Cc1cccs1 + chlorine, ClCl = O=S(=O)(CCl)Cc1cccs1 + hydrogen chloride, Cl: chlorination of a saturated carbon | -98